## Bond strengths, calculated (gas phase, 298.15 K, some bonds left out, machine-learned potential, ±0.5 kcal/mol)

### CSc1nc(NC(C)=O)cc(C(C)(C)C)n1

bond  radicals formed                                         bond dissociation enthalpy (kcal/mol)
C-H   CSc1nc(NC(C)=O)[c]c(C(C)(C)C)n1 + hydrogen atom, [H]    114.5
C-N   CSc1n[c]cc(C(C)(C)C)n1 + CC([NH])=O                     111.4
N-H   CSc1nc([N]C(C)=O)cc(C(C)(C)C)n1 + hydrogen atom, [H]    105.1
C-H   [CH2]C(C)(C)c1cc(NC(C)=O)nc(SC)n1 + hydrogen atom, [H]  102.2
C-C   CSc1n[c]cc(NC(C)=O)n1 + tert-butyl radical, C[C](C)C    97.5
C-H   [CH2]C(=O)Nc1cc(C(C)(C)C)nc(SC)n1 + hydrogen atom, [H]  97.3
C-H   [CH2]Sc1nc(NC(C)=O)cc(C(C)(C)C)n1 + hydrogen atom, [H]  94.4
C-N   CSc1nc([NH])cc(C(C)(C)C)n1 + acetyl radical, C[C]=O     90.3
C-C   CSc1nc(N[C]=O)cc(C(C)(C)C)n1 + methyl radical, [CH3]    88.9
C-S   C[S] + CC(=O)Nc1cc(C(C)(C)C)n[c]n1                      85.9
C-S   methyl radical, [CH3] + CC(=O)Nc1cc(C(C)(C)C)nc([S])n1  76.6
C-C   CSc1nc(NC(C)=O)cc([C](C)C)n1 + methyl radical, [CH3]    75.7

### CS(=O)(=O)c1nc(C(F)(F)F)c[nH]1

bond  radicals formed                                          bond dissociation enthalpy (kcal/mol)
C-H   CS(=O)(=O)c1nc(C(F)(F)F)[c][nH]1 + hydrogen atom, [H]    122.4
C-F   CS(=O)(=O)c1nc([C](F)F)c[nH]1 + fluorine atom, [F]       121.6
C-C   CS(=O)(=O)c1n[c]c[nH]1 + F[C](F)F                        114.4
N-H   CS(=O)(=O)C1=NC(C(F)(F)F)=C[N]1 + hydrogen atom, [H]     105.1
C-H   [CH2]S(=O)(=O)c1nc(C(F)(F)F)c[nH]1 + hydrogen atom, [H]  104.9
C-S   C[S](=O)=O + FC(F)(F)c1c[nH][c]n1                        84.5
C-S   methyl radical, [CH3] + O=[S](=O)c1nc(C(F)(F)F)c[nH]1    75.1

### NC(C(=O)O)C(=O)NCS

bond  radicals formed                                 bond dissociation enthalpy (kcal/mol)
N-H   NC(C(=O)O)C(=O)[N]CS + hydrogen atom, [H]       115.0
O-H   NC(C([O])=O)C(=O)NCS + hydrogen atom, [H]       114.0
C-O   NC([C]=O)C(=O)NCS + hydroxyl radical, [OH]      113.8
C-N   NC([C]=O)C(=O)O + [NH]CS                        103.4
N-H   [NH]C(C(=O)O)C(=O)NCS + hydrogen atom, [H]      102.6
C-N   [NH]C(=O)C(N)C(=O)O + [CH2]S                    93.2
C-H   NC(C(=O)O)C(=O)N[CH]S + hydrogen atom, [H]      91.9
S-H   NC(C(=O)O)C(=O)NC[S] + hydrogen atom, [H]       88.4
C-N   amino radical, [NH2] + O=C(O)[CH]C(=O)NCS       82.7
C-C   N[CH]C(=O)NCS + O=[C]O                          81.4
C-H   N[C](C(=O)O)C(=O)NCS + hydrogen atom, [H]       79.8
C-C   N[CH]C(=O)O + O=[C]NCS                          73.0
C-S   [CH2]NC(=O)C(N)C(=O)O + sulfanyl radical, [SH]  68.1

### N=CC=CC1CC1

bond  radicals formed                      bond dissociation enthalpy (kcal/mol)
C-C   [CH]=CC=N + [CH]1CC1                 111.4
C-H   N=CC=CC1[CH]C1 + hydrogen atom, [H]  108.8
C-H   N=CC=[C]C1CC1 + hydrogen atom, [H]   107.1
C-H   N=C[C]=CC1CC1 + hydrogen atom, [H]   106.0
C-C   [CH]=N + [CH]=CC1CC1                 103.4
C-H   N=[C]C=CC1CC1 + hydrogen atom, [H]   94.6
C-H   N=CC=C[C]1CC1 + hydrogen atom, [H]   91.7
N-H   [N]=CC=CC1CC1 + hydrogen atom, [H]   89.6

### CSC1CC(C2CC2)CCC1=O

bond  radicals formed                               bond dissociation enthalpy (kcal/mol)
C-H   CSC1CC(C2[CH]C2)CCC1=O + hydrogen atom, [H]   108.9
C-H   CSC1CC([C]2CC2)CCC1=O + hydrogen atom, [H]    106.7
C-C   CSC1C[CH]CCC1=O + [CH]1CC1                    99.0
C-H   CSC1CC(C2CC2)[CH]CC1=O + hydrogen atom, [H]   98.9
C-H   CSC1[CH]C(C2CC2)CCC1=O + hydrogen atom, [H]   97.9
C-H   CSC1C[C](C2CC2)CCC1=O + hydrogen atom, [H]    96.6
C-H   [CH2]SC1CC(C2CC2)CCC1=O + hydrogen atom, [H]  94.4
C-H   CSC1CC(C2CC2)C[CH]C1=O + hydrogen atom, [H]   91.4
C-H   CS[C]1CC(C2CC2)CCC1=O + hydrogen atom, [H]    83.7
C-S   methyl radical, [CH3] + O=C1CCC(C2CC2)CC1[S]  75.1
C-S   C[S] + O=C1[CH]CC(C2CC2)CC1                   65.3

### O=C(C=CO)CC1CC1

bond  radicals formed                             bond dissociation enthalpy (kcal/mol)
C-O   [CH]=CC(=O)CC1CC1 + hydroxyl radical, [OH]  119.3
C-H   O=C([C]=CO)CC1CC1 + hydrogen atom, [H]      116.2
C-H   O=C(C=CO)CC1[CH]C1 + hydrogen atom, [H]     109.3
C-C   O=[C]CC1CC1 + [CH]=CO                       107.3
C-H   O=C(C=CO)C[C]1CC1 + hydrogen atom, [H]      106.7
O-H   [O]C=CC(=O)CC1CC1 + hydrogen atom, [H]      94.5
C-C   [CH2]C(=O)C=CO + [CH]1CC1                   92.2
C-H   O=C([CH]C1CC1)C=CO + hydrogen atom, [H]     87.0
C-C   O=[C]C=CO + [CH2]C1CC1                      85.0

### COC(=O)C(N)C(=O)OCOC(C)=O

bond  radicals formed                                     bond dissociation enthalpy (kcal/mol)
N-H   COC(=O)C([NH])C(=O)OCOC(C)=O + hydrogen atom, [H]   103.7
C-H   COC(=O)C(N)C(=O)O[CH]OC(C)=O + hydrogen atom, [H]   102.3
C-H   [CH2]OC(=O)C(N)C(=O)OCOC(C)=O + hydrogen atom, [H]  100.1
C-O   methoxy radical, C[O] + CC(=O)OCOC(=O)C(N)[C]=O     99.8
C-H   [CH2]C(=O)OCOC(=O)C(N)C(=O)OC + hydrogen atom, [H]  99.3
C-O   COC(=O)C(N)C(=O)OC[O] + acetyl radical, C[C]=O      96.7
C-O   COC(=O)C(N)[C]=O + CC(=O)OC[O]                      95.6
C-C   COC(=O)C(N)C(=O)OCO[C]=O + methyl radical, [CH3]    94.9
C-O   [CH2]OC(=O)C(N)C(=O)OC + CC([O])=O                  90.0
C-N   COC(=O)[CH]C(=O)OCOC(C)=O + amino radical, [NH2]    83.2
C-H   COC(=O)[C](N)C(=O)OCOC(C)=O + hydrogen atom, [H]    75.9
C-C   COC(=O)[CH]N + CC(=O)OCO[C]=O                       71.5
C-C   CO[C]=O + CC(=O)OCOC(=O)[CH]N                       70.5

### CC(C)c1cncc(C(=O)O)c1

bond  radicals formed                                 bond dissociation enthalpy (kcal/mol)
C-H   CC(C)c1[c]c(C(=O)O)cnc1 + hydrogen atom, [H]    112.9
O-H   CC(C)c1cncc(C([O])=O)c1 + hydrogen atom, [H]    110.2
C-O   CC(C)c1cncc([C]=O)c1 + hydroxyl radical, [OH]   109.8
C-H   CC(C)c1cn[c]c(C(=O)O)c1 + hydrogen atom, [H]    108.4
C-H   CC(C)c1[c]ncc(C(=O)O)c1 + hydrogen atom, [H]    106.7
C-C   CC(C)c1c[c]cnc1 + O=[C]O                        106.6
C-C   isopropyl radical, C[CH]C + O=C(O)c1c[c]cnc1    102.4
C-H   [CH2]C(C)c1cncc(C(=O)O)c1 + hydrogen atom, [H]  101.9
C-H   C[C](C)c1cncc(C(=O)O)c1 + hydrogen atom, [H]    87.2
C-C   methyl radical, [CH3] + C[CH]c1cncc(C(=O)O)c1   77.3